Electron affinities of radicals (computed, gas phase, 298.15 K, from a machine-learned potential, ±2 kJ/mol)

radical: anion, electron affinity (kJ/mol)
CC(C)(C)C(COC(F)(F)F)=N[O]: CC(C)(C)C(COC(F)(F)F)=N[O-], 200